# Calculated bond strengths of c1ccc(-c2ccoc2)cc1 (gas phase, 298.15 K, from a machine-learned potential, ±2 kJ/mol)

bond: radicals formed; bond dissociation enthalpy (kJ/mol)
- C-C: [c]1ccccc1 (phenyl radical) + [c]1ccoc1; 522
- C-H: [c]1cc(-c2ccccc2)co1 + [H] (hydrogen atom); 501
- C-H: [c]1cocc1-c1ccccc1 + [H] (hydrogen atom); 501
- C-H: [c]1occc1-c1ccccc1 + [H] (hydrogen atom); 500
- C-H: [c]1ccc(-c2ccoc2)cc1 + [H] (hydrogen atom); 473
- C-H: [c]1cccc(-c2ccoc2)c1 + [H] (hydrogen atom); 471
- C-H: [c]1ccccc1-c1ccoc1 + [H] (hydrogen atom); 470